# Computed conformers (gas phase, atoms numbered as in the SMILES, hydrogens last, from a machine-learned potential, ±0.1 kcal/mol)

## CC(=O)OCOC(=O)/C=C\CC#N

conformer: shape | ΔE (kcal/mol)
1: C1-C2-O4-C5 178°; C2-O4-C5-O6 -83°; O4-C5-O6-C7 -81°; C5-O6-C7-O8 -3°; O6-C7-C9-C10 -176° | 0.00
2: C1-C2-O4-C5 179°; C2-O4-C5-O6 -82°; O4-C5-O6-C7 -82°; C5-O6-C7-O8 -2°; O6-C7-C9-C10 -174° | 0.07
3: C1-C2-O4-C5 177°; C2-O4-C5-O6 -82°; O4-C5-O6-C7 -80°; C5-O6-C7-O8 -3°; O6-C7-C9-C10 -170° | 0.10
4: C1-C2-O4-C5 173°; C2-O4-C5-O6 -71°; O4-C5-O6-C7 -175°; C5-O6-C7-O8 6°; O6-C7-C9-C10 29° | 0.29
5: C1-C2-O4-C5 179°; C2-O4-C5-O6 -81°; O4-C5-O6-C7 176°; C5-O6-C7-O8 3°; O6-C7-C9-C10 176° | 0.83

## FC(F)(F)[C@]1(Cl)CCOC1

conformer: shape; ΔE (kcal/mol)
1: F1-C2-C5-Cl6 -177°; 0.00
2: F1-C2-C5-Cl6 178°; 0.41